**Computed torsional profiles (gas phase, the rest relaxed at each angle, atoms numbered as in the SMILES, hydrogens last, from a machine-learned potential, ±0.1 kcal/mol)**

**CCc1ccncc1**

C1-C2-C3-C4 angle (degrees),energy (kcal/mol)
-150,0.7
-120,0.3
-90,0.0
-60,0.3
-30,0.7
0,0.6
30,0.7
60,0.3
90,0.0
120,0.3
150,0.7
180,0.6

**CSc1ccc(C(C)C)[nH]1**

C5-C6-C7-C8 angle (degrees),energy (kcal/mol)
-150,0.6
-120,0.0
-90,0.4
-60,0.9
-30,0.3
0,0.0
30,0.3
60,0.9
90,0.4
120,0.0
150,0.6
180,1.1